## Geometry and vibrations of FC(F)(F)OCO[SiH2]Cc1ccccc1, C9H11F3O2Si, computed (gas phase, Å, at the energy minimum)

26
C9H11F3O2Si
F -3.359 1.692 2.060
C -2.762 2.534 1.235
F -3.482 3.659 1.186
F -1.576 2.858 1.752
O -2.667 1.940 0.033
C -1.998 2.691 -0.993
O -0.630 2.535 -0.941
Si 0.128 1.066 -1.071
C 0.151 0.109 0.531
C 0.954 -1.145 0.324
C 0.360 -2.292 -0.208
C 1.110 -3.438 -0.445
C 2.471 -3.455 -0.159
C 3.075 -2.317 0.365
C 2.322 -1.172 0.600
H -2.235 3.746 -0.884
H -2.418 2.290 -1.913
H -0.577 0.274 -2.103
H 1.502 1.377 -1.489
H -0.873 -0.124 0.826
H 0.588 0.729 1.315
H -0.699 -2.286 -0.431
H 0.631 -4.318 -0.851
H 3.055 -4.345 -0.341
H 4.131 -2.320 0.593
H 2.798 -0.290 1.011

Vibrational wavenumbers, cm⁻¹: 18, 23, 26, 43, 58, 64, 111, 182, 214, 236, 276, 336, 379, 410, 443, 489, 505, 539, 560, 607, 628, 652, 684, 710, 713, 755, 769, 786, 813, 852, 855, 868, 900, 926, 964, 986, 1004, 1018, 1050, 1051, 1077, 1132, 1144, 1173, 1180, 1195, 1200, 1211, 1238, 1269, 1310, 1328, 1342, 1362, 1455, 1464, 1487, 1531, 1540, 1630, 1651, 2232, 2285, 3051, 3074, 3108, 3142, 3170, 3171, 3187, 3196, 3208
Zero-point energy: 498 kJ/mol
Entropy at 298.15 K (vibrations below 60 cm^-1 counted as 60): 519.6 J/(mol K)
Rotational constants (GHz): 1.232, 0.226, 0.214